# Deprotonation enthalpies, computed (isolated molecules, 298.15 K, machine-learned potential, ±0.5 kcal/mol)

## COC1CCN(F)C(=O)C1

ion formed             atom  deprotonation enthalpy (kcal/mol)
COC1[CH-]C(=O)N(F)CC1  C     358.0

## CC(=O)NCNC(=O)CS

ion formed             atom  deprotonation enthalpy (kcal/mol)
CC(=O)NCNC(=O)C[S-]    S     336.5
CC(=O)NC[N-]C(=O)CS    N     343.3
CC(=O)[N-]CNC(=O)CS    N     347.2
CC(=O)NCNC(=O)[CH-]S   C     354.1
[CH2-]C(=O)NCNC(=O)CS  C     362.2

## CSCCCCCCN

ion formed     atom  deprotonation enthalpy (kcal/mol)
CSCCCCCC[NH-]  N     393.3

## CP(C)N1C(=O)CC(=O)NC1=O

ion formed                      atom  deprotonation enthalpy (kcal/mol)
CP(C)n1c(=O)[cH-]c(=O)[nH]c1=O  C     324.9
CP(C)N1C(=O)CC(=O)[N-]C1=O      N     334.0

## SC1CCCSC1

ion formed    atom  deprotonation enthalpy (kcal/mol)
[S-]C1CCCSC1  S     347.2